Calculated molecules in contact (gas phase, best geometry found, against the relaxed molecules far apart, from a machine-learned potential, ±0.4 kJ/mol):

pair: energy gained on contact (kJ/mol); closest contact
- C=C(C)C(C)C with COC=O (methyl formate): 14; H···O 2.63 Å
- O/C=C/B(O)O with CSC (dimethyl sulfide): 27; H···S 2.28 Å